Bond strengths (calculated, isolated molecules, 298.15 K, ±1.9 kJ/mol):

C=CC1C=C1C#N

bond	radicals formed	bond dissociation enthalpy (kJ/mol)
C-C	vinyl radical, [CH]=C + N#CC1=C[CH]1	408.9
C-C	C=CC1[C]=C1 + [C]#N	525.9
C-H	[CH]=CC1C=C1C#N + hydrogen atom, [H]	467.4
C-H	C=[C]C1C=C1C#N + hydrogen atom, [H]	455.3
C-H	C=C[C]1C=C1C#N + hydrogen atom, [H]	370.1
C-H	C=CC1[C]=C1C#N + hydrogen atom, [H]	448.3

C=CC1C=C1N(C)C

bond	radicals formed	bond dissociation enthalpy (kJ/mol)
C-C	vinyl radical, [CH]=C + CN(C)C1=C[CH]1	409.3
C-N	C=CC1[C]=C1 + C[N]C	391.3
C-N	C=CC1C=C1[N]C + methyl radical, [CH3]	293.3
C-H	[CH]=CC1C=C1N(C)C + hydrogen atom, [H]	465.9
C-H	C=[C]C1C=C1N(C)C + hydrogen atom, [H]	455.3
C-H	C=C[C]1C=C1N(C)C + hydrogen atom, [H]	352.3
C-H	C=CC1[C]=C1N(C)C + hydrogen atom, [H]	454.2
C-H	[CH2]N(C)C1=CC1C=C + hydrogen atom, [H]	385.8